Computed bond dissociation enthalpies (isolated molecules, 298.15 K, from a machine-learned potential, ±0.5 kcal/mol)

CC(=O)Oc1cc(C2CC2)no1:

bond: radicals formed | bond dissociation enthalpy (kcal/mol)
C-C: [CH3] (methyl radical) + O=[C]Oc1cc(C2CC2)no1 | 97.4
C-O: C[C]=O (acetyl radical) + [O]c1cc(C2CC2)no1 | 64.2
C-O: CC([O])=O + [c]1cc(C2CC2)no1 | 105.3
C-C: CC(=O)Oc1c[c]no1 + [CH]1CC1 | 118.8
C-H: [CH2]C(=O)Oc1cc(C2CC2)no1 + [H] (hydrogen atom) | 98.2
C-H: CC(=O)Oc1[c]c(C2CC2)no1 + [H] (hydrogen atom) | 121.5
C-H: CC(=O)Oc1cc([C]2CC2)no1 + [H] (hydrogen atom) | 102.4
C-H: CC(=O)Oc1cc(C2[CH]C2)no1 + [H] (hydrogen atom) | 108.9

SCCCCC1CC1:

C-S: [SH] (sulfanyl radical) + [CH2]CCCC1CC1 | 74.6
C-C: [CH2]S + [CH2]CCC1CC1 | 83.0
C-C: [CH2]CS + [CH2]CC1CC1 | 88.0
C-C: [CH2]CCS + [CH2]C1CC1 | 86.0
C-C: [CH2]CCCS + [CH]1CC1 | 98.1
S-H: [S]CCCCC1CC1 + [H] (hydrogen atom) | 86.6
C-H: S[CH]CCCC1CC1 + [H] (hydrogen atom) | 94.0
C-H: SC[CH]CCC1CC1 + [H] (hydrogen atom) | 97.5
C-H: SCC[CH]CC1CC1 + [H] (hydrogen atom) | 98.9
C-H: SCCC[CH]C1CC1 + [H] (hydrogen atom) | 96.8
C-H: SCCCC[C]1CC1 + [H] (hydrogen atom) | 105.9
C-H: SCCCCC1[CH]C1 + [H] (hydrogen atom) | 108.8